Calculated bonds broken and formed (isolated molecules, 298.15 K, bond dissociation enthalpies in kJ/mol, machine-learned potential, ±2 kJ/mol):

OB(O)C1CCC(O)C1 + hydrogen sulfide (S) → OB(O)C1CCC(S)C1 + water (O); broken C-O in OB(O)C1CCC(O)C1 407, S-H in hydrogen sulfide (S) 380; formed C-S in OB(O)C1CCC(S)C1 301, O-H in water (O) 496; ΔH 787 - 797 = -10 kJ/mol